Computed binding of pairs of molecules (isolated molecules, best geometry found, against the relaxed molecules far apart, ±0.4 kJ/mol)

| pair | energy gained on contact (kJ/mol) | closest contact |
| --- | --- | --- |
| COC(C)(O)O with Cc1ccccc1 | 23.3 | H···C 2.36 Å |